**Reaction energies, computed (gas phase, 298.15 K, from a machine-learned potential, ±2 kJ/mol)**

| reaction | type | ΔH (kJ/mol) | Gibbs energy of reaction (kJ/mol) |
| --- | --- | --- | --- |
| CC(Cl)CC(N)(O)Br -> C=CCC(N)(O)Br + Cl | reverse of the addition of hydrogen chloride to the C=C bond | 62 | 17 |
| NC(O)(Br)CCCBr -> C=CCC(N)(O)Br + Br | reverse of the addition of hydrogen bromide to the C=C bond | 69 | 22 |
| NC(O)CCCBr -> C=CCC(N)O + Br | reverse of the addition of hydrogen bromide to the C=C bond | 68 | 23 |
| NC(O)CC(Br)CBr -> C=CCC(N)O + BrBr | reverse of the addition of bromine to the C=C bond | 117 | 69 |